## Conformers (computed, isolated molecules, atoms numbered as in the SMILES, hydrogens last, from a machine-learned potential, ±0.4 kJ/mol)

### C=Cc1cncc(C=C)c1

conformer  shape                                relative energy (kJ/mol)
1          C1-C2-C3-C4 -179°; C6-C7-C8-C9 179°  0.00
2          C1-C2-C3-C4 -1°; C6-C7-C8-C9 -179°   1.30
3          C1-C2-C3-C4 1°; C6-C7-C8-C9 0°       3.36

### COC(=O)c1ccc([N+](=O)[O-])c(CSc2ccc(NN)cn2)c1

conformer  shape                                                                                           relative energy (kJ/mol)
1          C1-O2-C3-O4 0°; O2-C3-C5-C6 0°; C7-C8-N9-O10 138°; C8-C12-C13-S14 -117°; C12-C13-S14-C15 70°    0.00
2          C1-O2-C3-O4 0°; O2-C3-C5-C6 179°; C7-C8-N9-O10 40°; C8-C12-C13-S14 118°; C12-C13-S14-C15 -69°   1.47
3          C1-O2-C3-O4 0°; O2-C3-C5-C6 -1°; C7-C8-N9-O10 -138°; C8-C12-C13-S14 117°; C12-C13-S14-C15 -70°  2.33
4          C1-O2-C3-O4 0°; O2-C3-C5-C6 -6°; C7-C8-N9-O10 -35°; C8-C12-C13-S14 -64°; C12-C13-S14-C15 -69°   4.21
5          C1-O2-C3-O4 0°; O2-C3-C5-C6 180°; C7-C8-N9-O10 -36°; C8-C12-C13-S14 -62°; C12-C13-S14-C15 -70°  4.53